Distorted molecules: calculated positions (Å), relaxed positions (Å), forces (eV/Å, ±0.009) and work on the way back, half of force times distance (eV); atoms in the order of the SMILES, hydrogens last

# CC(=O)OCC=C=CC1CCC1

26
positions, relaxed positions, forces, work
C 3.856 -2.075 -0.075 3.871 -2.107 -0.103 1.318 -2.997 -2.789 0.097
C 2.670 -2.154 -1.036 2.683 -2.112 -1.018 1.693 1.168 2.629 0.059
O 2.744 -2.000 -2.207 2.723 -1.987 -2.216 -0.428 -0.243 -1.705 0.011
O 1.572 -2.246 -0.291 1.541 -2.263 -0.324 -1.733 -0.396 -1.350 0.053
C 0.345 -2.259 -1.122 0.336 -2.258 -1.118 -0.882 0.164 1.783 0.008
C -0.078 -0.877 -1.515 -0.047 -0.869 -1.530 1.579 0.325 -1.000 0.033
C -1.141 -0.270 -1.071 -1.114 -0.275 -1.058 0.291 -0.357 -0.095 0.004
C -2.205 0.291 -0.585 -2.175 0.304 -0.558 0.408 0.987 1.702 0.036
C -2.179 1.141 0.706 -2.160 1.142 0.681 1.433 -0.127 -1.576 0.033
C -2.302 2.653 0.558 -2.326 2.679 0.547 -0.693 1.596 -0.274 0.031
C -1.330 2.856 1.740 -1.336 2.829 1.722 0.305 -1.146 -0.773 0.022
C -0.805 1.412 1.417 -0.831 1.401 1.418 -0.328 0.150 -0.641 0.003
H 4.800 -2.149 -0.717 4.780 -2.145 -0.692 -1.256 0.242 1.028 0.026
H 3.854 -1.208 0.479 3.857 -1.194 0.491 -0.151 1.845 1.184 0.020
H 3.814 -2.962 0.566 3.822 -2.949 0.583 0.099 0.360 0.100 0.004
H 0.461 -2.880 -1.978 0.496 -2.892 -1.988 0.527 -0.421 -0.604 0.015
H -0.418 -2.718 -0.474 -0.423 -2.688 -0.472 0.377 0.240 -0.170 0.002
H 0.631 -0.391 -2.239 0.594 -0.369 -2.246 -0.912 -0.282 0.756 0.011
H -3.127 0.202 -1.094 -3.123 0.187 -1.075 -0.908 -0.103 -0.457 -0.005
H -2.922 0.795 1.383 -2.908 0.764 1.382 -0.530 -0.437 0.671 0.003
H -1.891 3.060 -0.373 -1.883 3.024 -0.387 0.249 -0.464 0.111 0.009
H -3.291 3.125 0.627 -3.324 3.097 0.651 0.049 -0.304 0.203 0.006
H -1.851 2.841 2.680 -1.859 2.869 2.676 -0.201 0.141 0.415 0.002
H -0.614 3.662 1.700 -0.615 3.642 1.676 0.066 0.231 -0.008 -0.002
H -0.558 0.769 2.240 -0.576 0.750 2.249 0.219 -0.260 0.366 0.002
H 0.023 1.408 0.673 -0.005 1.418 0.708 -0.594 0.086 0.496 0.017

Sum of the work: 0.497 eV. Energy above the relaxed shape: 0.496 eV

# C[S@@](=O)[C@H]1C=C[C@H](Cc2ccccc2)C=C1

32
positions, relaxed positions, forces, work
C -1.077 3.904 -0.720 -1.089 3.858 -0.716 6.911 -14.483 4.578 0.301
S 0.467 4.236 -1.421 0.577 4.155 -1.311 3.985 -0.660 1.770 0.343
O 1.162 5.252 -0.516 1.133 5.257 -0.489 -1.158 -0.463 -1.248 -0.001
C 1.341 2.511 -0.565 1.356 2.597 -0.682 1.940 3.158 -3.462 0.353
C 1.135 2.629 0.873 1.215 2.499 0.796 0.767 -2.480 1.434 0.137
C 0.594 1.472 1.498 0.596 1.478 1.393 2.244 2.158 -14.491 0.769
C 0.137 0.301 0.569 0.025 0.298 0.668 -4.314 0.992 4.889 0.482
C 0.611 -1.036 1.164 0.640 -1.009 1.220 -1.303 3.310 3.463 0.123
C -0.004 -2.205 0.642 0.007 -2.245 0.646 1.394 1.163 -0.179 -0.016
C -1.253 -2.533 0.959 -1.258 -2.654 1.071 -4.999 -4.513 1.660 0.378
C -1.896 -3.771 0.614 -1.867 -3.776 0.522 7.462 2.736 -4.348 0.301
C -1.226 -4.477 -0.441 -1.217 -4.509 -0.466 -3.837 -1.720 1.632 -0.010
C -0.069 -4.029 -0.835 0.044 -4.113 -0.897 7.643 0.019 -3.161 0.529
C 0.673 -2.900 -0.266 0.650 -2.988 -0.343 -3.239 -4.136 -2.223 0.305
C 0.344 0.441 -0.854 0.210 0.399 -0.815 -5.703 -9.820 6.610 0.717
C 0.817 1.413 -1.328 0.821 1.420 -1.422 4.759 7.985 -8.655 0.444
H -0.864 3.740 0.334 -1.067 3.752 0.366 -0.768 0.380 0.001 0.080
H -1.460 4.596 -1.031 -1.670 4.731 -1.002 -8.898 13.303 -4.750 1.763
H -1.440 2.944 -1.232 -1.488 2.965 -1.193 0.301 1.310 0.817 0.022
H 2.381 2.737 -1.054 2.399 2.789 -0.954 -1.545 -0.001 1.634 0.068
H 1.693 3.483 1.394 1.613 3.320 1.377 -1.400 -1.303 -0.633 0.168
H 0.513 1.532 2.385 0.516 1.467 2.474 -1.370 -0.199 11.725 0.526
H -1.202 0.312 0.816 -1.051 0.245 0.876 3.429 -0.152 -0.931 0.236
H 1.622 -0.939 1.044 1.711 -1.003 1.011 2.893 -0.668 -0.560 0.159
H 0.499 -0.941 2.306 0.521 -1.006 2.307 -0.179 -0.261 -1.482 0.006
H -1.845 -2.191 1.752 -1.766 -2.092 1.845 -0.095 1.962 1.148 0.147
H -2.766 -4.122 0.816 -2.845 -4.082 0.867 -5.587 -1.426 2.217 0.249
H -1.636 -5.411 -0.905 -1.688 -5.383 -0.892 0.267 1.027 0.649 0.012
H 0.593 -4.699 -1.620 0.559 -4.680 -1.660 -1.913 1.821 1.776 0.014
H 1.560 -2.607 -0.682 1.632 -2.685 -0.680 2.168 0.486 -0.637 0.058
H -0.118 -0.388 -1.293 -0.160 -0.426 -1.411 -0.158 -1.003 -1.575 0.115
H 0.888 1.281 -2.511 0.935 1.416 -2.499 0.302 1.481 2.332 0.121

Sum of the work: 8.901 eV. Energy above the relaxed shape: 8.448 eV

# C#CCCC(=O)/C=C/C(C)=O

21
positions, relaxed positions, forces, work
C 2.972 3.855 0.032 2.935 3.886 0.033 -3.891 -1.562 0.437 0.048
C 1.835 3.413 0.171 1.834 3.427 0.206 2.599 1.289 0.279 0.013
C 0.540 2.855 0.451 0.513 2.838 0.410 -1.146 -0.534 -2.253 0.066
C 0.569 1.345 0.134 0.520 1.341 0.122 -2.235 0.922 0.599 0.049
C -0.844 0.749 0.330 -0.839 0.723 0.345 1.155 -1.346 0.504 0.024
O -1.800 1.369 0.725 -1.791 1.384 0.713 -0.144 0.566 -0.110 0.004
C -1.010 -0.743 0.127 -1.020 -0.732 0.111 -1.059 0.657 -0.206 0.011
C -0.073 -1.587 -0.299 -0.050 -1.565 -0.285 1.827 1.151 0.199 0.035
C -0.258 -3.005 -0.500 -0.245 -3.020 -0.515 1.776 -3.480 -1.226 0.047
C -1.610 -3.657 -0.299 -1.607 -3.621 -0.296 0.130 1.623 0.715 0.030
O 0.710 -3.733 -0.873 0.702 -3.691 -0.877 -2.053 2.093 0.931 0.050
H 3.878 4.287 -0.118 3.899 4.305 -0.115 1.922 0.823 -0.338 0.027
H -0.223 3.337 -0.236 -0.214 3.332 -0.234 0.786 -0.518 0.772 0.006
H 0.168 3.008 1.435 0.183 3.013 1.433 0.042 0.274 0.919 0.000
H 0.817 1.177 -0.879 0.831 1.151 -0.907 0.499 -0.093 -1.207 0.022
H 1.286 0.838 0.734 1.249 0.833 0.757 0.479 -0.496 0.582 -0.001
H -2.042 -1.076 0.293 -2.028 -1.084 0.291 0.423 0.109 0.007 0.003
H 0.974 -1.221 -0.444 0.960 -1.219 -0.468 -1.015 -0.458 -0.028 0.007
H -1.917 -3.472 0.750 -1.934 -3.462 0.731 -0.079 -0.222 -0.608 0.005
H -1.568 -4.696 -0.514 -1.559 -4.685 -0.504 0.184 -0.735 -0.103 -0.004
H -2.317 -3.165 -0.967 -2.340 -3.152 -0.951 -0.200 -0.063 0.132 0.003

Sum of the work: 0.445 eV. Energy above the relaxed shape: 0.455 eV